# Conformers of C1CC[C@H]2O[C@H]3CS[C@@H](C[C@@]45CCC[C@H]4CNCO5)C[C@H]3[C@@H]2C1, calculated (isolated molecules, atoms numbered as in the SMILES, hydrogens last, ±0.1 kcal/mol)

{"conformer": "1", "shape": "S8-C9-C10-C11 -145°; C9-C10-C11-C12 80°", "relative_energy_kcal_per_mol": 0.00}
{"conformer": "2", "shape": "S8-C9-C10-C11 -87°; C9-C10-C11-C12 65°", "relative_energy_kcal_per_mol": 0.40}
{"conformer": "3", "shape": "S8-C9-C10-C11 81°; C9-C10-C11-C12 89°", "relative_energy_kcal_per_mol": 3.55}
{"conformer": "4", "shape": "S8-C9-C10-C11 -94°; C9-C10-C11-C12 -49°", "relative_energy_kcal_per_mol": 4.08}
{"conformer": "5", "shape": "S8-C9-C10-C11 -122°; C9-C10-C11-C12 137°", "relative_energy_kcal_per_mol": 4.38}